## Conformers (calculated, gas phase, atoms numbered as in the SMILES, hydrogens last, from a machine-learned potential, ±0.004 eV)

### NNc1nc(CO)ns1

conformer: shape | ΔE (eV)
1: H10-N1-N2-C3 139°; N1-N2-C3-N4 167°; N4-C5-C6-O7 -179°; C5-C6-O7-H15 -2°; hydrogen bond O7-H···N8 2.08 Å | 0.000
2: H10-N1-N2-C3 82°; N1-N2-C3-N4 -13°; N4-C5-C6-O7 179°; C5-C6-O7-H15 0°; hydrogen bond O7-H···N8 2.09 Å | 0.024
3: H10-N1-N2-C3 99°; N1-N2-C3-N4 -167°; N4-C5-C6-O7 38°; C5-C6-O7-H15 -40°; hydrogen bond O7-H···N4 2.27 Å | 0.039
4: H10-N1-N2-C3 42°; N1-N2-C3-N4 -166°; N4-C5-C6-O7 38°; C5-C6-O7-H15 -40°; hydrogen bond O7-H···N4 2.28 Å | 0.055
5: H10-N1-N2-C3 79°; N1-N2-C3-N4 -15°; N4-C5-C6-O7 39°; C5-C6-O7-H15 -42° | 0.063

### N#C[C@@H](N)C(=O)OCF

1: C2-C3-N4-H11 74°; C2-C3-C5-O6 -102°; C3-C5-O7-C8 -174°; C5-O7-C8-F9 81° | 0.000
2: C2-C3-N4-H11 176°; C2-C3-C5-O6 -129°; C3-C5-O7-C8 -179°; C5-O7-C8-F9 80° | 0.020
3: C2-C3-N4-H11 72°; C2-C3-C5-O6 -97°; C3-C5-O7-C8 -176°; C5-O7-C8-F9 -175° | 0.056
4: C2-C3-N4-H11 -79°; C2-C3-C5-O6 -145°; C3-C5-O7-C8 179°; C5-O7-C8-F9 80° | 0.065
5: C2-C3-N4-H11 -179°; C2-C3-C5-O6 -116°; C3-C5-O7-C8 -179°; C5-O7-C8-F9 -176° | 0.079

### COCCCCc1cccs1

1: C1-O2-C3-C4 -179°; O2-C3-C4-C5 -62°; C3-C4-C5-C6 -180°; C4-C5-C6-C7 -62°; C5-C6-C7-C8 117° | 0.000
2: C1-O2-C3-C4 -180°; O2-C3-C4-C5 -55°; C3-C4-C5-C6 -60°; C4-C5-C6-C7 -60°; C5-C6-C7-C8 -69° | 0.001
3: C1-O2-C3-C4 -180°; O2-C3-C4-C5 62°; C3-C4-C5-C6 -180°; C4-C5-C6-C7 -64°; C5-C6-C7-C8 -70° | 0.004
4: C1-O2-C3-C4 180°; O2-C3-C4-C5 63°; C3-C4-C5-C6 -179°; C4-C5-C6-C7 -179°; C5-C6-C7-C8 114° | 0.006
5: C1-O2-C3-C4 -179°; O2-C3-C4-C5 -179°; C3-C4-C5-C6 -179°; C4-C5-C6-C7 179°; C5-C6-C7-C8 -110° | 0.017

### O=C(Cc1ccccc1/C=N\O)[C@@H]1CC[C@@H]2CSC[C@H]2O1

1: O1-C2-C3-C4 -108°; C2-C3-C4-C5 -95°; C8-C9-C10-N11 -38°; C10-N11-O12-H29 -176°; O1-C2-C13-C14 -18°; C2 on C13 axial; C17 on C16 equatorial; C19 on C20 equatorial | 0.000
2: O1-C2-C3-C4 108°; C2-C3-C4-C5 111°; C8-C9-C10-N11 11°; C10-N11-O12-H29 179°; O1-C2-C13-C14 -8°; C2 on C13 axial; C17 on C16 equatorial; C19 on C20 equatorial | 0.036
3: O1-C2-C3-C4 127°; C2-C3-C4-C5 120°; C8-C9-C10-N11 -39°; C10-N11-O12-H29 -177°; O1-C2-C13-C14 -73° | 0.139

### O=C(O)CC/C([SiH3])=N/O

1: O1-C2-O3-H10 0°; O1-C2-C4-C5 22°; C2-C4-C5-C6 69°; C4-C5-C6-Si7 -174°; C6-N8-O9-H18 178° | 0.000
2: O1-C2-O3-H10 0°; O1-C2-C4-C5 -1°; C2-C4-C5-C6 -61°; C4-C5-C6-Si7 106°; C6-N8-O9-H18 178° | 0.004
3: O1-C2-O3-H10 -1°; O1-C2-C4-C5 -9°; C2-C4-C5-C6 175°; C4-C5-C6-Si7 -69°; C6-N8-O9-H18 -180° | 0.028

### O=C(O)CC/C([SiH3])=N\O

1: O1-C2-O3-H10 0°; O1-C2-C4-C5 -1°; C2-C4-C5-C6 -65°; C4-C5-C6-Si7 103°; C6-N8-O9-H18 -178° | 0.000
2: O1-C2-O3-H10 0°; O1-C2-C4-C5 2°; C2-C4-C5-C6 -178°; C4-C5-C6-Si7 103°; C6-N8-O9-H18 -178° | 0.047